**Snowman cut from germanium, Ge31H38, heated, 1.5 ps at each temperature, calculated**

| temperature (K) | bonds left from before heating | pieces | outcome |
| --- | --- | --- | --- |
| 300 | 100% | 1 | bends but holds |
| 700 | 100% | 1 | bends but holds |
| 1100 | 100% | 1 | bends but holds |
| 1600 | 100% | 1 | bends but holds |
| 2200 | 100% | 1 | bends but holds |